## Proton affinities, calculated (gas phase, 298.15 K, from a machine-learned potential, ±1.8 kJ/mol)

### Nc1ccc(CC(=O)Cl)cc1

{"ion_formed": "[NH3+]c1ccc(CC(=O)Cl)cc1", "atom": "N", "proton_affinity_kj_per_mol": 869}
{"ion_formed": "Nc1ccc(CC(=[OH+])Cl)cc1", "atom": "O", "proton_affinity_kj_per_mol": 803}

### O=C(Cl)CB(O)O

{"ion_formed": "OB(O)CC(=[OH+])Cl", "atom": "O", "proton_affinity_kj_per_mol": 789}

### O=C(Cl)CBr

{"ion_formed": "[OH+]=C(Cl)CBr", "atom": "O", "proton_affinity_kj_per_mol": 739}

### O=C(Cl)CC1CO1

{"ion_formed": "O=C(Cl)CC1C[OH+]1", "atom": "O", "proton_affinity_kj_per_mol": 806}

### O=C(Cl)CCCl

{"ion_formed": "[OH+]=C(Cl)CCCl", "atom": "O", "proton_affinity_kj_per_mol": 754}

### O=C(Cl)CCF

{"ion_formed": "[OH+]=C(Cl)CCF", "atom": "O", "proton_affinity_kj_per_mol": 752}

### O=C(Cl)CCO

{"ion_formed": "OCCC(=[OH+])Cl", "atom": "O", "proton_affinity_kj_per_mol": 795}
{"ion_formed": "O=C(Cl)CC[OH2+]", "atom": "O", "proton_affinity_kj_per_mol": 794}

### O=C(Cl)COC(F)(F)F

{"ion_formed": "[OH+]=C(Cl)COC(F)(F)F", "atom": "O", "proton_affinity_kj_per_mol": 721}
{"ion_formed": "O=C(Cl)C[OH+]C(F)(F)F", "atom": "O", "proton_affinity_kj_per_mol": 679}

### O=C(Cl)CS

{"ion_formed": "[OH+]=C(Cl)CS", "atom": "O", "proton_affinity_kj_per_mol": 744}

### O=C(Cl)Cc1ccc([N+](=O)[O-])cc1

{"ion_formed": "O=[N+]([O-])c1ccc(CC(=[OH+])Cl)cc1", "atom": "O", "proton_affinity_kj_per_mol": 745}

### C#CCC(=O)CBr

{"ion_formed": "C#CCC(=[OH+])CBr", "atom": "O", "proton_affinity_kj_per_mol": 793}

### C#CCC(=O)CC(C)C

{"ion_formed": "C#CCC(=[OH+])CC(C)C", "atom": "O", "proton_affinity_kj_per_mol": 844}